Proton affinities, computed (isolated molecules, 298.15 K, ±0.02 eV)

NCC(=C=O)C(F)F:

ion formed	atom	proton affinity (eV)
[NH3+]CC(=C=O)C(F)F	N	9.293

Nc1cccc(OCC=O)c1:

ion formed	atom	proton affinity (eV)
[NH3+]c1cccc(OCC=O)c1	N	9.158
Nc1cccc([OH+]CC=O)c1	O	8.456
Nc1cccc(OCC=[OH+])c1	O	8.388

CC=COC:

ion formed	atom	proton affinity (eV)
CC=C[OH+]C	O	8.092

NCNC(=O)c1ccccc1:

ion formed	atom	proton affinity (eV)
NCNC(=[OH+])c1ccccc1	O	9.698
[NH3+]CNC(=O)c1ccccc1	N	9.673